Calculated deprotonation enthalpies (gas phase, 298.15 K, from a machine-learned potential, ±0.4 kcal/mol)

**Clc1ccc(C2CN2)cc1**

{"ion_formed": "Clc1ccc(C2C[N-]2)cc1", "atom": "N", "deprotonation_enthalpy_kcal_per_mol": 374.7}

**FC(F)(F)C1CN1**

{"ion_formed": "FC(F)(F)C1C[N-]1", "atom": "N", "deprotonation_enthalpy_kcal_per_mol": 373.1}

**N#CC1CN1**

{"ion_formed": "N#CC1C[N-]1", "atom": "N", "deprotonation_enthalpy_kcal_per_mol": 368.3}
{"ion_formed": "N#C[C-]1CN1", "atom": "C", "deprotonation_enthalpy_kcal_per_mol": 375.0}

**NC1CN1**

{"ion_formed": "[NH-]C1CN1", "atom": "N", "deprotonation_enthalpy_kcal_per_mol": 384.2}
{"ion_formed": "NC1C[N-]1", "atom": "N", "deprotonation_enthalpy_kcal_per_mol": 386.0}

**O=C(O)C1CN1**

{"ion_formed": "O=C([O-])C1CN1", "atom": "O", "deprotonation_enthalpy_kcal_per_mol": 338.3}
{"ion_formed": "O=C(O)[C-]1CN1", "atom": "C", "deprotonation_enthalpy_kcal_per_mol": 383.8}

**O=CC1CN1**

{"ion_formed": "O=CC1C[N-]1", "atom": "N", "deprotonation_enthalpy_kcal_per_mol": 371.3}
{"ion_formed": "O=C[C-]1CN1", "atom": "C", "deprotonation_enthalpy_kcal_per_mol": 377.8}

**O=[N+]([O-])C1CN1**

{"ion_formed": "O=[N+]([O-])C1C[N-]1", "atom": "N", "deprotonation_enthalpy_kcal_per_mol": 362.0}
{"ion_formed": "O=[N+]([O-])[C-]1CN1", "atom": "C", "deprotonation_enthalpy_kcal_per_mol": 368.2}

**SC1CN1**

{"ion_formed": "[S-]C1CN1", "atom": "S", "deprotonation_enthalpy_kcal_per_mol": 345.9}

**c1cc(C2CN2)ccn1**

{"ion_formed": "c1cc(C2C[N-]2)ccn1", "atom": "N", "deprotonation_enthalpy_kcal_per_mol": 373.1}

**c1ccc(CC2CN2)cc1**

{"ion_formed": "c1ccc(CC2C[N-]2)cc1", "atom": "N", "deprotonation_enthalpy_kcal_per_mol": 382.7}

**c1ccc(OC2CN2)cc1**

{"ion_formed": "c1ccc(OC2C[N-]2)cc1", "atom": "N", "deprotonation_enthalpy_kcal_per_mol": 370.5}